# Calculated bond dissociation enthalpies (gas phase, 298.15 K, ±1.9 kJ/mol)

## COc1cc(N)no1

bond  radicals formed         bond dissociation enthalpy (kJ/mol)
C-O   [CH3] + Nc1cc([O])on1   226
N-H   COc1cc([NH])no1 + [H]   392
C-H   [CH2]Oc1cc(N)no1 + [H]  416
C-O   C[O] + Nc1c[c]on1       455
C-N   COc1c[c]no1 + [NH2]     458
C-H   COc1[c]c(N)no1 + [H]    509

## COc1cc(N)on1

bond  radicals formed         bond dissociation enthalpy (kJ/mol)
C-O   [CH3] + Nc1cc([O])no1   286
N-H   COc1cc([NH])on1 + [H]   366
C-H   [CH2]Oc1cc(N)on1 + [H]  416
C-O   C[O] + Nc1c[c]no1       450
C-N   COc1c[c]on1 + [NH2]     471
C-H   COc1[c]c(N)on1 + [H]    513

## COc1cc(S)no1

bond  radicals formed         bond dissociation enthalpy (kJ/mol)
C-O   [CH3] + [O]c1cc(S)no1   234
S-H   COc1cc([S])no1 + [H]    352
C-S   COc1c[c]no1 + [SH]      382
C-H   [CH2]Oc1cc(S)no1 + [H]  417
C-O   C[O] + Sc1c[c]on1       457
C-H   COc1[c]c(S)no1 + [H]    511